Oxidation of the sulfur atom with hydrogen peroxide with OO by substituent (calculated, gas phase, 298.15 K, from a machine-learned potential, ±0.02 eV)

| substituent | molecule | product | reaction enthalpy (eV) |
| --- | --- | --- | --- |
| acetamido | CC(=O)NCSCCO | CC(=O)NCS(=O)CCO + O | -2.341 |
| methyl | CCSCCO | CCS(=O)CCO + O | -2.332 |
| carboxymethyl | O=C(O)CCSCCO | O=C(O)CCS(=O)CCO + O | -2.332 |
| ethyl | CCCSCCO | CCCS(=O)CCO + O | -2.325 |
| cyclobutyl | OCCSCC1CCC1 | O=S(CCO)CC1CCC1 + O | -2.315 |
| vinyl | C=CCSCCO | C=CCS(=O)CCO + O | -2.312 |
| H | CSCCO | CS(=O)CCO + O | -2.310 |
| aminomethyl | NCCSCCO | NCCS(=O)CCO + O | -2.292 |
| acetyl | CC(=O)CSCCO | CC(=O)CS(=O)CCO + O | -2.225 |
| formyl | O=CCSCCO | O=CCS(=O)CCO + O | -2.158 |
| trifluoromethyl | OCCSCC(F)(F)F | O=S(CCO)CC(F)(F)F + O | -2.156 |
| acetoxy | CC(=O)OCSCCO | CC(=O)OCS(=O)CCO + O | -2.139 |